# Bond strengths (computed, isolated molecules, 298.15 K, from a machine-learned potential, ±0.5 kcal/mol)

## CCC#CCC(F)(F)F

{"bond": "C-C", "radicals_formed": "methyl radical, [CH3] + [CH2]C#CCC(F)(F)F", "bond_dissociation_enthalpy_kcal_per_mol": 79.2}
{"bond": "C-C", "radicals_formed": "ethyl radical, [CH2]C + [C]#CCC(F)(F)F", "bond_dissociation_enthalpy_kcal_per_mol": 125.6}
{"bond": "C-C", "radicals_formed": "[C]#CCC + [CH2]C(F)(F)F", "bond_dissociation_enthalpy_kcal_per_mol": 125.5}
{"bond": "C-C", "radicals_formed": "[CH2]C#CCC + F[C](F)F", "bond_dissociation_enthalpy_kcal_per_mol": 87.9}
{"bond": "C-F", "radicals_formed": "CCC#CC[C](F)F + fluorine atom, [F]", "bond_dissociation_enthalpy_kcal_per_mol": 127.9}
{"bond": "C-H", "radicals_formed": "[CH2]CC#CCC(F)(F)F + hydrogen atom, [H]", "bond_dissociation_enthalpy_kcal_per_mol": 102.5}
{"bond": "C-H", "radicals_formed": "C[CH]C#CCC(F)(F)F + hydrogen atom, [H]", "bond_dissociation_enthalpy_kcal_per_mol": 88.8}
{"bond": "C-H", "radicals_formed": "CCC#C[CH]C(F)(F)F + hydrogen atom, [H]", "bond_dissociation_enthalpy_kcal_per_mol": 91.2}

## C=CC(S)S(C)=O

{"bond": "C-C", "radicals_formed": "vinyl radical, [CH]=C + CS(=O)[CH]S", "bond_dissociation_enthalpy_kcal_per_mol": 91.5}
{"bond": "C-S", "radicals_formed": "C=C[CH]S(C)=O + sulfanyl radical, [SH]", "bond_dissociation_enthalpy_kcal_per_mol": 61.5}
{"bond": "C-S", "radicals_formed": "C=C[CH]S + C[S]=O", "bond_dissociation_enthalpy_kcal_per_mol": 37.3}
{"bond": "C-S", "radicals_formed": "C=CC(S)[S]=O + methyl radical, [CH3]", "bond_dissociation_enthalpy_kcal_per_mol": 56.2}
{"bond": "C-H", "radicals_formed": "[CH]=CC(S)S(C)=O + hydrogen atom, [H]", "bond_dissociation_enthalpy_kcal_per_mol": 112.2}
{"bond": "C-H", "radicals_formed": "C=[C]C(S)S(C)=O + hydrogen atom, [H]", "bond_dissociation_enthalpy_kcal_per_mol": 108.5}
{"bond": "C-H", "radicals_formed": "C=C[C](S)S(C)=O + hydrogen atom, [H]", "bond_dissociation_enthalpy_kcal_per_mol": 79.5}
{"bond": "S-H", "radicals_formed": "C=CC([S])S(C)=O + hydrogen atom, [H]", "bond_dissociation_enthalpy_kcal_per_mol": 88.9}
{"bond": "C-H", "radicals_formed": "[CH2]S(=O)C(S)C=C + hydrogen atom, [H]", "bond_dissociation_enthalpy_kcal_per_mol": 102.2}